Geometry (calculated, isolated molecules, Å, at the energy minimum)

OC/C=C\[C@@H](O)C1CC1, C7H12O2:

Rotational constants (GHz): 2.822, 1.111, 0.999

21
OC/C=C\[C@@H](O)C1CC1 C7H12O2
C 0.302 -1.450 0.700
H 1.991 -0.046 0.341
O 0.141 -0.403 -1.496
C 1.652 -0.854 0.973
C -0.590 -0.883 -0.394
H 1.770 -2.262 -0.724
C -1.697 1.413 0.001
H -0.963 2.029 -1.929
O 0.556 2.159 -0.614
C 1.536 -2.211 0.328
H 0.674 2.208 0.338
H 0.573 0.422 -1.231
H -2.251 -0.359 0.909
H -1.186 -1.711 -0.789
H 1.983 -0.801 1.999
H -1.146 3.330 -0.753
H -2.489 1.918 0.540
C -0.848 2.289 -0.880
H -0.241 -1.808 1.565
C -1.565 0.098 0.203
H 1.797 -3.079 0.913

C(=N/c1nc2c([nH]1)CCC2)/[C@@H]1CCC[C@H]2c3ccccc3[C@H]12, C19H21N3:

Rotational constants (GHz): 0.458, 0.213, 0.171

43
C(=N/c1nc2c([nH]1)CCC2)/[C@@H]1CCC[C@H]2c3ccccc3[C@H]12 C19H21N3
C 2.033 3.974 -1.842
N -0.328 2.835 -1.281
H 0.254 -2.077 0.050
C -0.066 -0.458 1.377
H -0.845 -1.233 -1.794
H -2.242 -4.069 1.848
H 2.891 1.428 -3.387
H 3.434 0.872 -1.809
C -2.316 -0.049 -0.852
C 0.984 0.959 2.942
C 2.829 1.623 -2.314
H 0.791 0.414 5.001
H 1.582 1.828 3.181
C 0.997 2.934 -1.597
N -1.948 1.167 -1.016
C -0.254 -0.986 3.749
H -3.313 -2.365 -0.455
H 2.142 4.705 -1.042
H -2.347 -4.666 -0.432
H -3.371 -0.175 -0.609
H -2.592 -2.823 -1.978
H 1.839 4.522 -2.767
H -0.765 -4.011 -0.770
H -0.982 3.547 -1.012
C -0.586 -1.437 0.328
H 4.004 3.458 -2.692
H 3.795 3.045 -0.997
C -0.644 1.499 -1.336
C 1.408 1.664 -1.855
C -1.446 -3.614 1.257
C 0.702 0.670 1.600
H -0.511 -4.105 1.532
H 1.085 1.294 0.803
C -1.365 -2.118 1.482
N 0.396 0.757 -1.694
C -1.478 -1.291 -0.911
C -0.543 -1.253 2.425
C 0.532 0.150 3.985
H -2.381 -1.712 1.489
C -2.356 -2.572 -0.943
C 3.296 3.066 -1.965
H -0.607 -1.597 4.568
C -1.709 -3.798 -0.266

C(=N\c1nc2c([nH]1)CCC2)/[C@@H]1CCC[C@@H]2c3ccccc3[C@H]12, C19H21N3:

Rotational constants (GHz): 0.658, 0.134, 0.119

43
C(=N\c1nc2c([nH]1)CCC2)/[C@@H]1CCC[C@@H]2c3ccccc3[C@H]12 C19H21N3
N -0.545 -0.642 -0.605
H 0.948 -0.486 -2.017
C -0.066 4.167 2.316
H 2.134 3.847 -0.014
C -1.517 -5.420 0.281
H -0.014 5.245 2.395
H -1.992 -2.335 0.747
H 0.413 3.811 4.379
C -0.366 3.504 1.138
H -0.003 -5.681 -2.412
H 2.472 3.947 -1.725
H 1.434 -5.645 -1.399
H -1.637 4.197 -0.525
C -0.684 3.699 -0.336
C 0.415 4.283 -1.211
N -1.315 -2.749 0.132
C -0.432 2.119 1.061
C 0.241 1.519 -1.373
C 1.661 2.032 -1.086
H 0.532 5.349 -1.007
C 0.240 0.025 -1.361
H -1.627 -5.594 1.351
C 1.752 3.573 -0.997
H -0.761 -7.235 -0.723
C 0.174 3.354 3.428
H 0.316 1.379 4.238
C -0.776 2.123 -0.419
H 2.332 1.653 -1.857
C -1.014 -4.067 -0.081
H -2.481 -5.631 -0.189
H 0.108 4.199 -2.257
C -0.011 -4.069 -0.997
C 0.362 -5.456 -1.408
H -0.234 0.223 2.095
C -0.193 1.302 2.153
N 0.344 -2.798 -1.369
C 0.115 1.959 3.347
H 0.326 -6.538 0.468
H -1.775 1.748 -0.639
H -0.028 1.824 -2.393
H 1.990 1.593 -0.142
C -0.378 -6.297 -0.327
C -0.462 -2.029 -0.660